**Calculated reaction enthalpies from bond strengths (isolated molecules, 298.15 K, bond dissociation enthalpies in kJ/mol, ±2 kJ/mol)**

CS(=O)(=O)c1cocc1C(=O)O + hydrogen ([H][H]) → CS(=O)(=O)c1ccoc1 + formic acid (O=CO)
Broken: C-C in CS(=O)(=O)c1cocc1C(=O)O 476.5, H-H in hydrogen ([H][H]) 435.4
Formed: C-H in CS(=O)(=O)c1ccoc1 509.0, C-H in formic acid (O=CO) 411.6
ΔH = 911.9 - 920.6 = -8.7 kJ/mol

O=CCOC(=O)NC[N+](=O)[O-] + hydrogen ([H][H]) → O=C(O)NC[N+](=O)[O-] + acetaldehyde (CC=O)
Broken: O-C in O=CCOC(=O)NC[N+](=O)[O-] 346.0, H-H in hydrogen ([H][H]) 435.4
Formed: O-H in O=C(O)NC[N+](=O)[O-] 470.5, C-H in acetaldehyde (CC=O) 398.6
ΔH = 781.4 - 869.1 = -87.7 kJ/mol

COC(O)C(=O)CC(C)C + methane (C) → CC(C)CC(=O)C(C)O + methanol (CO)
Broken: C-O in COC(O)C(=O)CC(C)C 305.9, C-H in methane (C) 438.0
Formed: C-C in CC(C)CC(=O)C(C)O 302.4, O-H in methanol (CO) 438.1
ΔH = 743.9 - 740.5 = 3.4 kJ/mol